Vibrations (computed, gas phase, harmonic)

CCc1cccc(Br)c1N(C)[C@@]1(C)CCCO1, C14H20BrNO:

Frequencies (harmonic, cm-1): 48, 53, 58, 65, 86, 120, 137, 157, 163, 192, 198, 228, 253, 277, 290, 301, 324, 352, 377, 388, 418, 443, 512, 553, 561, 581, 591, 625, 655, 736, 777, 791, 793, 805, 829, 857, 895, 918, 926, 947, 964, 990, 997, 1028, 1047, 1058, 1085, 1092, 1098, 1113, 1130, 1146, 1158, 1176, 1191, 1204, 1219, 1239, 1259, 1271, 1278, 1303, 1317, 1332, 1351, 1356, 1372, 1386, 1409, 1415, 1458, 1477, 1487, 1489, 1492, 1494, 1494, 1500, 1506, 1510, 1512, 1529, 1533, 1604, 1633, 2991, 3002, 3039, 3042, 3046, 3062, 3067, 3076, 3104, 3110, 3118, 3123, 3126, 3128, 3133, 3140, 3158, 3171, 3195, 3215
Zero-point energy: 831.6 kJ/mol
Entropy at 298.15 K (vibrations below 60 cm^-1 counted as 60): 562.6 J/(mol K)
Rotational constants (GHz): 0.480, 0.346, 0.229

CCc1cccc(C(=O)N[C@@H]2C[C@@H]3CCCN[C@H]3C2)c1, C17H24N2O:

Frequencies (harmonic, cm-1): 15, 17, 25, 44, 64, 93, 125, 147, 177, 192, 204, 215, 245, 285, 312, 340, 354, 363, 381, 403, 425, 445, 460, 482, 509, 531, 548, 589, 603, 638, 679, 711, 759, 786, 792, 800, 822, 827, 862, 878, 891, 915, 920, 924, 943, 958, 966, 993, 994, 997, 1018, 1043, 1060, 1074, 1086, 1094, 1094, 1123, 1130, 1141, 1145, 1153, 1175, 1188, 1191, 1208, 1231, 1239, 1254, 1269, 1273, 1287, 1300, 1313, 1329, 1330, 1336, 1345, 1347, 1362, 1362, 1378, 1381, 1398, 1412, 1413, 1429, 1467, 1479, 1486, 1492, 1494, 1496, 1500, 1504, 1509, 1513, 1520, 1541, 1631, 1656, 1724, 2876, 2933, 3008, 3013, 3024, 3037, 3039, 3044, 3059, 3072, 3081, 3086, 3086, 3090, 3107, 3118, 3119, 3121, 3170, 3178, 3188, 3200, 3521, 3654
Zero-point energy: 1019.2 kJ/mol
Entropy at 298.15 K (vibrations below 60 cm^-1 counted as 60): 579.7 J/(mol K)
Rotational constants (GHz): 1.053, 0.117, 0.114

CCc1cccc(C(=O)O[C@@H](Cl)C(N)=O)n1, C10H11ClN2O3:

Frequencies (harmonic, cm-1): 24, 33, 42, 46, 69, 72, 130, 162, 176, 192, 237, 288, 300, 328, 338, 368, 376, 437, 470, 530, 544, 578, 604, 610, 675, 694, 753, 772, 793, 799, 840, 847, 900, 942, 962, 1003, 1011, 1017, 1057, 1080, 1094, 1114, 1117, 1155, 1177, 1253, 1264, 1267, 1302, 1323, 1355, 1375, 1404, 1411, 1463, 1492, 1495, 1505, 1518, 1620, 1622, 1641, 1791, 1802, 3042, 3054, 3098, 3122, 3130, 3153, 3191, 3206, 3226, 3598, 3739
Zero-point energy: 539.6 kJ/mol
Entropy at 298.15 K (vibrations below 60 cm^-1 counted as 60): 537.4 J/(mol K)
Rotational constants (GHz): 0.773, 0.268, 0.223

CCc1cccc(C(=O)OC)c1C(=O)O, C11H12O4:

Frequencies (harmonic, cm-1): 22, 55, 84, 118, 126, 135, 146, 166, 186, 204, 233, 282, 295, 322, 363, 398, 431, 488, 533, 578, 587, 602, 665, 750, 762, 773, 785, 795, 814, 842, 891, 944, 989, 1003, 1041, 1071, 1096, 1104, 1133, 1179, 1186, 1200, 1223, 1233, 1263, 1293, 1321, 1337, 1360, 1380, 1414, 1478, 1496, 1497, 1503, 1505, 1508, 1509, 1522, 1631, 1642, 1780, 1811, 3040, 3049, 3067, 3091, 3117, 3135, 3150, 3174, 3181, 3200, 3228, 3758
Zero-point energy: 563.9 kJ/mol
Entropy at 298.15 K (vibrations below 60 cm^-1 counted as 60): 502.3 J/(mol K)
Rotational constants (GHz): 0.966, 0.473, 0.348